Molecules relaxed and distorted: calculated positions (nm); atoms in the order of the SMILES, hydrogens last

**OCC/C(O)=C\c1cccs1**

Relaxed:
{"atoms": ["O", "C", "C", "C", "O", "C", "C", "C", "C", "C", "S", "H", "H", "H", "H", "H", "H", "H", "H", "H", "H"],
 "positions": [[-0.1665, -0.32, 0.0112], [-0.1171, -0.213, 0.0928], [-0.1085, -0.0883, 0.0064], [-0.0016, -0.0975, -0.0984], [-0.0051, -0.2079, -0.178], [0.0957, -0.0074, -0.1193], [0.1098, 0.1194, -0.0485], [0.0163, 0.216, -0.0205], [0.0695, 0.327, 0.0507], [0.2033, 0.3142, 0.0749], [0.2643, 0.167, 0.0124], [-0.1579, -0.4023, 0.0593], [-0.0185, -0.2381, 0.1325], [-0.1853, -0.1955, 0.176], [-0.0886, -0.0028, 0.0705], [-0.2058, -0.0728, -0.0408], [-0.0672, -0.2711, -0.1393], [0.1693, -0.0318, -0.1949], [-0.0863, 0.2086, -0.053], [0.0116, 0.413, 0.0808], [0.2687, 0.3834, 0.1249]]}

578.2 kJ/mol higher:
{"atoms": ["O", "C", "C", "C", "O", "C", "C", "C", "C", "C", "S", "H", "H", "H", "H", "H", "H", "H", "H", "H", "H"],
 "positions": [[-0.1564, -0.3226, 0.0047], [-0.1144, -0.2058, 0.1003], [-0.09, -0.0915, 0.0071], [0.0071, -0.0927, -0.1048], [0.003, -0.207, -0.1626], [0.1049, -0.0064, -0.1189], [0.1012, 0.1174, -0.05], [0.0074, 0.2103, -0.0297], [0.0639, 0.3163, 0.0204], [0.2049, 0.3048, 0.0938], [0.2515, 0.1773, 0.0152], [-0.1638, -0.4024, 0.055], [-0.0087, -0.248, 0.1469], [-0.1957, -0.1963, 0.1724], [-0.0829, -0.0079, 0.0582], [-0.2048, -0.0749, -0.0445], [-0.0604, -0.2797, -0.1306], [0.1665, -0.0322, -0.1999], [-0.0879, 0.2174, -0.0486], [0.006, 0.4315, 0.0877], [0.2604, 0.386, 0.1253]]}

**C/C(CC1CC1)=N/O**

Relaxed:
{"atoms": ["C", "C", "C", "C", "C", "C", "N", "O", "H", "H", "H", "H", "H", "H", "H", "H", "H", "H", "H"],
 "positions": [[-0.1071, -0.1803, -0.0985], [-0.0045, -0.0739, -0.1201], [-0.0244, 0.0615, -0.0581], [0.0494, 0.0731, 0.0731], [-0.0156, 0.0237, 0.1992], [0.0021, 0.1714, 0.1759], [0.0981, -0.1068, -0.1889], [0.1889, 0.0008, -0.2002], [-0.121, -0.1975, 0.0083], [-0.2032, -0.149, -0.1394], [-0.0763, -0.273, -0.146], [0.0103, 0.1384, -0.127], [-0.1311, 0.077, -0.0406], [0.1563, 0.0591, 0.0653], [-0.1158, -0.016, 0.1916], [0.0464, -0.0238, 0.2737], [0.0761, 0.2236, 0.2346], [-0.0863, 0.2291, 0.1525], [0.2576, -0.0375, -0.2551]]}

293.0 kJ/mol higher:
{"atoms": ["C", "C", "C", "C", "C", "C", "N", "O", "H", "H", "H", "H", "H", "H", "H", "H", "H", "H", "H"],
 "positions": [[-0.1082, -0.1793, -0.0894], [0.009, -0.0652, -0.1124], [-0.0201, 0.0662, -0.064], [0.0543, 0.0655, 0.0732], [-0.0103, 0.0252, 0.202], [0.0005, 0.1759, 0.1817], [0.1055, -0.0997, -0.195], [0.1765, 0.0072, -0.1966], [-0.1143, -0.1897, 0.0216], [-0.2082, -0.1562, -0.1383], [-0.0731, -0.2642, -0.1479], [0.0125, 0.1396, -0.1305], [-0.1327, 0.0726, -0.0457], [0.1564, 0.0574, 0.0702], [-0.1187, -0.0074, 0.1978], [0.0438, -0.0225, 0.2634], [0.0723, 0.2322, 0.2218], [-0.094, 0.2286, 0.1495], [0.249, -0.0466, -0.253]]}

**N#CCC[C@@H](O)[C@H](O)C1CCC1**

Relaxed:
{"atoms": ["N", "C", "C", "C", "C", "O", "C", "O", "C", "C", "C", "C", "H", "H", "H", "H", "H", "H", "H", "H", "H", "H", "H", "H", "H", "H", "H"],
 "positions": [[0.1368, -0.2558, 0.3233], [0.1372, -0.2725, 0.2088], [0.1342, -0.2899, 0.0636], [0.0606, -0.1747, -0.0049], [0.1349, -0.0436, 0.0111], [0.263, -0.0626, -0.0467], [0.0649, 0.0737, -0.0556], [0.1582, 0.1813, -0.0432], [-0.0674, 0.1119, 0.0069], [-0.1961, 0.0331, -0.0283], [-0.2722, 0.1672, -0.0317], [-0.1365, 0.2386, -0.0495], [0.0855, -0.3849, 0.0418], [0.2366, -0.2951, 0.0271], [0.0521, -0.1974, -0.1113], [-0.0399, -0.166, 0.0363], [0.1452, -0.0197, 0.1177], [0.3038, 0.0244, -0.051], [0.0503, 0.0502, -0.1618], [0.1208, 0.259, -0.0851], [-0.0558, 0.1207, 0.1151], [-0.2303, -0.0427, 0.0416], [-0.1887, -0.0109, -0.1279], [-0.316, 0.1902, 0.0653], [-0.3472, 0.1813, -0.1089], [-0.1207, 0.3328, 0.0026], [-0.113, 0.2514, -0.1554]]}

526.6 kJ/mol higher:
{"atoms": ["N", "C", "C", "C", "C", "O", "C", "O", "C", "C", "C", "C", "H", "H", "H", "H", "H", "H", "H", "H", "H", "H", "H", "H", "H", "H", "H"],
 "positions": [[0.1365, -0.2478, 0.3276], [0.1449, -0.2691, 0.2041], [0.1394, -0.3004, 0.067], [0.061, -0.1821, 0.001], [0.1365, -0.0462, 0.0243], [0.2555, -0.0561, -0.0579], [0.0689, 0.0689, -0.0642], [0.1532, 0.189, -0.0405], [-0.0833, 0.1079, 0.0141], [-0.1992, 0.0363, -0.0253], [-0.2722, 0.1629, -0.0349], [-0.1424, 0.2483, -0.0399], [0.0901, -0.3862, 0.0483], [0.2233, -0.2949, 0.0295], [0.0508, -0.1979, -0.1198], [-0.0331, -0.1681, 0.0407], [0.1435, 0.0019, 0.1156], [0.3103, 0.0322, -0.0477], [0.0453, 0.0412, -0.1558], [0.1237, 0.2648, -0.0911], [-0.055, 0.1253, 0.117], [-0.2323, -0.0465, 0.0428], [-0.1853, -0.0134, -0.1179], [-0.3245, 0.1939, 0.0613], [-0.3366, 0.1983, -0.1089], [-0.1161, 0.329, -0.004], [-0.1109, 0.2661, -0.1553]]}

**C[S@@](=O)C/C(=N/O)C(N)=O**

Relaxed:
{"atoms": ["C", "S", "O", "C", "C", "N", "O", "C", "N", "O", "H", "H", "H", "H", "H", "H", "H", "H"],
 "positions": [[0.0417, -0.0809, 0.2134], [-0.0798, 0.0482, 0.189], [-0.004, 0.1757, 0.1701], [-0.1393, -0.0036, 0.0248], [-0.0369, -0.0398, -0.0783], [-0.0263, -0.1673, -0.0988], [0.0583, -0.2113, -0.1948], [0.0407, 0.0628, -0.1544], [0.0425, 0.1869, -0.104], [0.0979, 0.032, -0.2595], [0.1191, -0.0728, 0.1374], [0.0836, -0.0653, 0.3124], [-0.0077, -0.1777, 0.2075], [-0.2018, 0.0798, -0.0074], [-0.2025, -0.0904, 0.0429], [0.0911, -0.1314, -0.243], [0.0222, 0.2027, -0.005], [0.1013, 0.2527, -0.1523]]}

32.0 kJ/mol higher:
{"atoms": ["C", "S", "O", "C", "C", "N", "O", "C", "N", "O", "H", "H", "H", "H", "H", "H", "H", "H"],
 "positions": [[0.0414, -0.08, 0.2152], [-0.0804, 0.0509, 0.1918], [-0.0039, 0.1757, 0.1668], [-0.1408, -0.002, 0.0211], [-0.0379, -0.0397, -0.0827], [-0.027, -0.1673, -0.0988], [0.0588, -0.2097, -0.1947], [0.0441, 0.0606, -0.1546], [0.0415, 0.1874, -0.105], [0.0984, 0.0328, -0.2569], [0.1189, -0.0726, 0.1409], [0.0802, -0.0644, 0.3066], [-0.0075, -0.1765, 0.2067], [-0.2028, 0.0786, -0.0106], [-0.2021, -0.0907, 0.0452], [0.09, -0.1286, -0.2444], [0.0245, 0.2009, -0.0051], [0.0998, 0.2517, -0.1537]]}

**C=CO[C@@H](/C=C/N)S(C)(=O)=O**

Relaxed:
{"atoms": ["C", "C", "O", "C", "C", "C", "N", "S", "C", "O", "O", "H", "H", "H", "H", "H", "H", "H", "H", "H", "H", "H"],
 "positions": [[-0.2211, -0.2494, -0.0721], [-0.1555, -0.1773, 0.018], [-0.055, -0.0921, -0.0205], [0.0155, -0.028, 0.0822], [0.1515, 0.0117, 0.0366], [0.1949, -0.0095, -0.0881], [0.3159, 0.0344, -0.1391], [-0.078, 0.1181, 0.1384], [-0.0948, 0.2148, -0.0082], [-0.2084, 0.0734, 0.1781], [0.0054, 0.188, 0.2321], [-0.2999, -0.3152, -0.0394], [-0.1979, -0.2429, -0.1773], [-0.1775, -0.179, 0.1238], [0.0191, -0.0892, 0.1731], [0.2126, 0.0626, 0.11], [0.1311, -0.0599, -0.1594], [0.3541, -0.0221, -0.2129], [0.3852, 0.0598, -0.0707], [0.0034, 0.2468, -0.0414], [-0.1451, 0.1549, -0.0836], [-0.156, 0.3, 0.0202]]}

1109.3 kJ/mol higher:
{"atoms": ["C", "C", "O", "C", "C", "C", "N", "S", "C", "O", "O", "H", "H", "H", "H", "H", "H", "H", "H", "H", "H", "H"],
 "positions": [[-0.1944, -0.2597, -0.0853], [-0.1539, -0.1982, 0.0255], [-0.0614, -0.0924, -0.0215], [0.0121, 0.0104, 0.0618], [0.1507, 0.0241, 0.0526], [0.1972, -0.0189, -0.0857], [0.3269, 0.0373, -0.1452], [-0.0925, 0.1212, 0.1485], [-0.0872, 0.2228, -0.0029], [-0.2074, 0.0945, 0.1818], [0.0128, 0.1758, 0.2464], [-0.3019, -0.3149, -0.0339], [-0.1985, -0.2333, -0.175], [-0.1971, -0.1642, 0.1283], [0.0241, -0.0851, 0.1921], [0.2338, 0.0615, 0.0919], [0.1323, -0.0559, -0.1636], [0.3287, -0.016, -0.2266], [0.3854, 0.0644, -0.0568], [0.0094, 0.2362, -0.0456], [-0.1577, 0.1565, -0.0792], [-0.157, 0.3009, 0.017]]}

**CO/C(CC=O)=N\CC(F)F**

Relaxed:
{"atoms": ["C", "O", "C", "C", "C", "O", "N", "C", "C", "F", "F", "H", "H", "H", "H", "H", "H", "H", "H", "H"],
 "positions": [[-0.1491, 0.1881, -0.0905], [-0.0308, 0.1244, -0.0415], [-0.0222, -0.0106, -0.0421], [-0.1426, -0.0924, -0.0804], [-0.234, -0.1065, 0.0395], [-0.3467, -0.0639, 0.0434], [0.0833, -0.0695, -0.004], [0.1937, 0.0137, 0.0401], [0.2945, -0.0743, 0.1087], [0.4057, -0.0014, 0.1378], [0.2447, -0.1195, 0.2267], [-0.1352, 0.2937, -0.0701], [-0.159, 0.1732, -0.1979], [-0.2382, 0.1523, -0.0395], [-0.1052, -0.1911, -0.1063], [-0.1987, -0.0505, -0.1636], [-0.1893, -0.1584, 0.1258], [0.1627, 0.0918, 0.1098], [0.2423, 0.0618, -0.045], [0.324, -0.1607, 0.0494]]}

607.8 kJ/mol higher:
{"atoms": ["C", "O", "C", "C", "C", "O", "N", "C", "C", "F", "F", "H", "H", "H", "H", "H", "H", "H", "H", "H"],
 "positions": [[-0.1436, 0.2069, -0.0952], [-0.0359, 0.1288, -0.052], [-0.0193, 0.0002, -0.0289], [-0.1298, -0.1118, -0.0741], [-0.2297, -0.0873, 0.0381], [-0.3513, -0.0688, 0.0481], [0.0785, -0.0771, 0.0023], [0.1867, 0.0157, 0.0545], [0.2958, -0.0566, 0.1139], [0.4063, 0.0072, 0.1554], [0.2516, -0.1193, 0.2246], [-0.142, 0.2984, -0.0747], [-0.1497, 0.1889, -0.1941], [-0.2433, 0.1417, -0.0605], [-0.1085, -0.1893, -0.1149], [-0.1946, -0.0517, -0.1662], [-0.1801, -0.1585, 0.1241], [0.1565, 0.0992, 0.1041], [0.2435, 0.058, -0.0493], [0.3199, -0.1562, 0.0522]]}

**OC(O)Cl**

Relaxed:
{"atoms": ["O", "C", "O", "Cl", "H", "H", "H"],
 "positions": [[0.0044, 0.0904, 0.0745], [-0.0033, 0.0044, -0.033], [-0.1167, -0.0691, -0.0244], [0.1464, -0.1014, -0.0342], [0.094, 0.1243, 0.0808], [-0.0018, 0.054, -0.1294], [-0.123, -0.1026, 0.0657]]}

40.3 kJ/mol higher:
{"atoms": ["O", "C", "O", "Cl", "H", "H", "H"],
 "positions": [[-0.0026, 0.0902, 0.0774], [0.0027, 0.0035, -0.0363], [-0.1133, -0.0695, -0.0221], [0.1488, -0.1037, -0.0289], [0.0913, 0.1296, 0.0804], [-0.0034, 0.0567, -0.1326], [-0.1223, -0.101, 0.0606]]}

**C/N=C(\Cc1ccc(Cl)cc1)C(F)F**

669.3 kJ/mol higher:
{"atoms": ["C", "N", "C", "C", "C", "C", "C", "C", "Cl", "C", "C", "C", "F", "F", "H", "H", "H", "H", "H", "H", "H", "H", "H", "H"],
 "positions": [[-0.1432, -0.1186, -0.1803], [-0.2177, -0.1061, -0.0517], [-0.1492, -0.0946, 0.0582], [0.0077, -0.1002, 0.0837], [0.0745, -0.005, 0.0282], [0.0512, 0.1394, 0.0395], [0.1187, 0.2351, -0.0189], [0.22, 0.2028, -0.0781], [0.3057, 0.3344, -0.1634], [0.2528, 0.0849, -0.1132], [0.1838, -0.0288, -0.0537], [-0.2356, -0.1001, 0.1985], [-0.1965, 0.0314, 0.2486], [-0.2238, -0.1803, 0.2753], [-0.2077, -0.1684, -0.2434], [-0.0603, -0.1866, -0.1538], [-0.1166, -0.0235, -0.194], [0.0369, -0.2156, 0.0554], [0.018, -0.1032, 0.1836], [-0.0398, 0.172, 0.1175], [0.0783, 0.3511, 0.003], [0.3462, 0.065, -0.1794], [0.216, -0.1286, -0.0745], [-0.3326, -0.0813, 0.1746]]}

Relaxed:
{"atoms": ["C", "N", "C", "C", "C", "C", "C", "C", "Cl", "C", "C", "C", "F", "F", "H", "H", "H", "H", "H", "H", "H", "H", "H", "H"],
 "positions": [[-0.1411, -0.1193, -0.1653], [-0.2143, -0.1037, -0.0409], [-0.1497, -0.0998, 0.0684], [-0.0002, -0.1094, 0.0891], [0.0767, 0.004, 0.0252], [0.0385, 0.1367, 0.0454], [0.1098, 0.241, -0.0122], [0.2207, 0.2123, -0.0907], [0.3099, 0.3418, -0.1631], [0.261, 0.0813, -0.112], [0.1884, -0.022, -0.0538], [-0.2342, -0.0836, 0.1918], [-0.1967, 0.029, 0.259], [-0.2123, -0.1877, 0.2765], [-0.2056, -0.1687, -0.2374], [-0.0485, -0.176, -0.1551], [-0.1161, -0.0205, -0.2043], [0.0348, -0.2044, 0.0483], [0.0199, -0.112, 0.1962], [-0.0477, 0.159, 0.1068], [0.0802, 0.3436, 0.0036], [0.3475, 0.0607, -0.1734], [0.2193, -0.1244, -0.0708], [-0.34, -0.0777, 0.1684]]}